Distorted molecules: calculated positions (bohr), relaxed positions (bohr), forces (hartree/bohr, ±0.00018) and work on the way back, half of force times distance (hartree); atoms in the order of the SMILES, hydrogens last

CC(=O)c1cccc(N)c1:

atom x y z x0 y0 z0 Fx Fy Fz work
C1 -2.320 -2.932 4.329 -2.913 -2.744 4.315 -0.3401 -0.0560 -0.2149 0.0971
C2 -3.085 -0.446 2.486 -2.962 -0.591 2.449 0.1192 -0.0171 -0.0509 0.0095
O3 -4.736 1.007 1.971 -4.743 0.856 2.371 -0.0288 -0.0217 0.0337 0.0085
C4 -0.475 0.006 0.745 -0.770 -0.274 0.695 -0.0462 -0.0314 0.0162 0.0108
C5 1.560 -2.248 0.793 1.328 -1.867 0.779 -0.1145 0.1235 0.0194 0.0367
C6 3.238 -1.596 -0.859 3.312 -1.461 -0.898 0.0655 0.0131 -0.0896 0.0051
C7 3.069 0.536 -2.605 3.214 0.492 -2.639 0.0587 -0.0381 0.0048 0.0050
C8 1.079 2.146 -2.731 1.112 2.096 -2.735 0.0308 0.0513 -0.0447 -0.0007
N9 1.132 4.063 -4.551 0.961 3.986 -4.563 -0.0837 -0.0537 0.0269 0.0091
C10 -0.873 2.098 -1.082 -0.870 1.690 -1.054 0.0812 -0.1355 0.0809 0.0289
H11 -1.396 -2.326 5.554 -1.287 -2.578 5.567 0.1655 0.0722 0.1999 0.0012
H12 -4.769 -2.666 5.206 -4.641 -2.701 5.417 0.0641 -0.0080 -0.0008 0.0042
H13 -3.183 -4.790 3.454 -2.758 -4.547 3.332 0.0499 0.0328 0.0180 0.0135
H14 1.560 -3.550 2.250 1.432 -3.396 2.127 0.0008 -0.0268 0.0174 -0.0032
H15 4.676 -2.982 -1.270 4.952 -2.679 -0.847 0.0151 0.0051 -0.0003 0.0028
H16 4.822 0.897 -3.864 4.760 0.782 -3.945 -0.0363 -0.0093 0.0200 0.0009
H17 -0.202 5.306 -4.290 -0.238 5.397 -4.134 -0.0201 0.0207 0.0019 0.0015
H18 2.587 4.783 -5.153 2.639 4.648 -5.161 0.0930 0.0332 -0.0325 0.0003
H19 -2.653 2.645 -1.035 -2.524 2.890 -1.076 -0.0740 0.0455 -0.0052 0.0009

Sum of the work: 0.2319 hartree. Energy above the relaxed shape: 0.2682 hartree

Cc1ccc([C@@H](C=O)/C=C/[N+](=O)[O-])cc1:

atom x y z x0 y0 z0 Fx Fy Fz work
C1 0.022 -6.896 -3.343 0.016 -6.854 -3.349 0.0094 0.0130 -0.0001 0.0002
C2 -0.098 -4.523 -1.683 -0.150 -4.507 -1.764 -0.0524 -0.0227 -0.0131 0.0017
C3 -2.499 -3.633 -0.818 -2.474 -3.606 -0.913 0.0421 0.0138 -0.0055 0.0010
C4 -2.634 -1.388 0.611 -2.622 -1.468 0.608 -0.0078 -0.0297 -0.0144 0.0012
C5 -0.504 -0.066 1.247 -0.444 -0.168 1.303 0.0497 -0.0314 -0.0074 0.0029
C6 -0.563 2.170 2.904 -0.577 2.184 2.913 -0.0094 0.0223 -0.0017 0.0002
C7 1.249 1.972 5.090 1.242 1.936 5.120 0.0140 -0.0179 0.0259 0.0007
O8 2.905 3.457 5.645 2.904 3.419 5.590 -0.0141 -0.0063 -0.0095 0.0004
C9 -0.130 4.588 1.513 -0.152 4.615 1.519 0.0037 0.0246 0.0166 0.0003
C10 -0.031 4.842 -0.962 -0.069 4.783 -0.980 -0.0057 -0.0374 -0.0248 0.0014
N11 0.269 7.241 -2.224 0.276 7.229 -2.195 0.0067 0.0288 0.0420 0.0005
O12 0.513 9.210 -0.945 0.518 9.116 -0.891 -0.0037 -0.0232 -0.0086 0.0008
O13 0.282 7.178 -4.484 0.290 7.200 -4.511 -0.0006 -0.0018 -0.0353 0.0005
C14 1.901 -1.047 0.424 1.887 -1.058 0.454 -0.0393 0.0003 0.0033 0.0003
C15 2.017 -3.254 -1.032 2.027 -3.195 -1.060 0.0396 0.0307 0.0115 0.0009
H16 1.638 -6.798 -4.688 1.625 -6.772 -4.627 -0.0100 -0.0008 0.0121 0.0004
H17 0.259 -8.549 -2.128 0.246 -8.520 -2.157 -0.0010 -0.0004 -0.0046 0.0001
H18 -1.688 -7.087 -4.481 -1.688 -7.117 -4.469 0.0009 -0.0016 0.0041 0.0000
H19 -4.101 -4.631 -1.489 -4.189 -4.585 -1.444 -0.0166 -0.0045 0.0016 0.0007
H20 -4.426 -0.748 1.249 -4.447 -0.799 1.244 -0.0139 0.0055 0.0038 0.0000
H21 -2.467 2.269 3.762 -2.463 2.266 3.772 0.0053 0.0011 -0.0003 0.0000
H22 0.983 0.199 6.287 0.945 0.234 6.288 0.0006 0.0152 -0.0118 0.0002
H23 0.160 6.289 2.666 0.077 6.318 2.624 -0.0032 -0.0071 -0.0053 0.0001
H24 -0.192 3.216 -2.333 -0.232 3.265 -2.323 0.0016 0.0251 0.0172 0.0007
H25 3.566 -0.049 0.954 3.601 -0.061 0.962 0.0120 0.0050 0.0013 0.0002
H26 3.880 -3.851 -1.709 3.851 -3.856 -1.707 -0.0082 -0.0007 0.0032 0.0001

Sum of the work: 0.0156 hartree. Energy above the relaxed shape: 0.0157 hartree

N#CCC(=O)/C=C(/O)B(O)O:

atom x y z x0 y0 z0 Fx Fy Fz work
N1 2.796 6.965 -1.601 2.791 6.904 -1.590 0.0165 -0.0449 0.0303 0.0015
C2 3.300 5.195 -0.328 3.195 5.207 -0.274 -0.0242 0.0353 -0.0201 0.0009
C3 3.613 2.996 1.382 3.665 3.047 1.375 0.0045 0.0129 -0.0187 0.0005
C4 1.506 1.037 1.359 1.547 1.079 1.338 -0.0015 0.0105 -0.0333 0.0005
O5 0.872 0.181 3.389 0.921 0.183 3.381 -0.0026 -0.0077 0.0110 -0.0001
C6 0.554 0.421 -1.195 0.564 0.414 -1.126 -0.0175 -0.0204 0.0453 0.0015
C7 -1.325 -1.329 -1.636 -1.271 -1.311 -1.617 0.0367 0.0231 0.0138 0.0013
O8 -1.867 -1.628 -4.045 -1.864 -1.626 -4.070 0.0039 0.0083 -0.0219 0.0003
B9 -2.833 -3.095 0.250 -2.876 -3.043 0.257 -0.0001 0.0108 0.0083 0.0003
O10 -4.518 -4.474 -1.120 -4.580 -4.496 -1.033 -0.0347 -0.0384 0.0409 0.0033
O11 -2.647 -3.136 2.787 -2.664 -3.145 2.765 -0.0263 -0.0271 -0.0234 0.0006
H12 3.895 3.625 3.273 3.914 3.674 3.314 0.0007 0.0062 0.0141 0.0004
H13 5.340 2.104 0.775 5.405 2.121 0.765 0.0079 -0.0090 -0.0007 0.0002
H14 1.362 1.475 -2.680 1.364 1.402 -2.730 0.0051 0.0068 -0.0179 0.0002
H15 -3.153 -2.854 -4.176 -3.193 -2.872 -4.170 -0.0173 -0.0157 -0.0043 0.0005
H16 -5.590 -5.575 0.062 -5.571 -5.552 0.055 0.0277 0.0283 -0.0339 0.0007
H17 -1.322 -2.083 3.361 -1.349 -1.980 3.362 0.0214 0.0210 0.0104 0.0008

Sum of the work: 0.0135 hartree. Energy above the relaxed shape: 0.0138 hartree

C[S@@](=O)/N=C/C=C\c1ccc([N+](=O)[O-])cc1:

atom x y z x0 y0 z0 Fx Fy Fz work
C1 -8.690 -2.709 -1.235 -8.703 -2.692 -1.193 -0.0470 0.0190 0.0394 0.0013
S2 -7.411 -0.227 0.699 -7.497 -0.238 0.806 -0.0298 -0.0261 0.0630 0.0048
O3 -5.738 -1.398 2.697 -5.751 -1.465 2.596 -0.0131 0.0109 -0.0314 0.0013
N4 -5.973 1.100 -1.586 -5.875 1.186 -1.587 0.0735 0.0100 -0.0229 0.0040
C5 -3.474 1.247 -1.243 -3.495 1.400 -1.176 -0.0524 0.0406 -0.0516 0.0019
C6 -1.979 2.659 -3.146 -1.912 2.702 -3.005 0.1380 -0.1083 0.1605 0.0136
C7 0.757 2.695 -2.823 0.627 2.831 -2.915 -0.0950 0.0621 -0.1099 0.0155
C8 2.453 1.566 -1.131 2.312 1.561 -1.111 -0.0795 -0.0496 -0.0192 0.0055
C9 1.882 -0.881 -0.289 1.904 -0.921 -0.297 0.0279 -0.0141 0.0249 0.0005
C10 3.469 -2.001 1.520 3.543 -2.065 1.402 -0.0482 -0.0643 -0.0282 0.0019
C11 5.498 -0.780 2.345 5.603 -0.700 2.264 0.0451 0.0618 0.0056 0.0046
N12 7.400 -1.866 4.030 7.351 -1.898 4.057 -0.0130 -0.0077 0.0191 0.0007
O13 6.838 -4.033 4.722 6.885 -4.061 4.718 0.0235 0.0151 0.0009 0.0003
O14 9.196 -0.543 4.770 9.162 -0.659 4.774 -0.0209 -0.0255 -0.0114 0.0018
C15 5.907 1.678 1.560 6.092 1.750 1.472 0.0358 0.0336 -0.0094 0.0049
C16 4.346 2.893 -0.291 4.444 2.860 -0.232 0.0998 0.0027 0.0777 0.0071
H17 -7.226 -3.581 -2.062 -7.104 -3.771 -1.902 0.0573 -0.0405 -0.0238 0.0054
H18 -9.697 -1.847 -2.746 -9.769 -1.840 -2.728 -0.0156 0.0099 -0.0072 0.0005
H19 -9.896 -3.965 -0.075 -9.911 -3.869 -0.021 0.0096 0.0091 -0.0073 0.0002
H20 -2.752 0.678 0.519 -2.662 0.650 0.552 0.0167 -0.0120 0.0174 0.0012
H21 -2.705 3.617 -4.451 -2.912 3.689 -4.490 -0.0633 0.0746 -0.1074 0.0113
H22 1.497 3.962 -4.540 1.559 4.020 -4.298 -0.0029 -0.0266 0.0452 0.0046
H23 0.409 -2.028 -1.085 0.327 -1.988 -1.029 -0.0047 0.0038 -0.0027 0.0002
H24 3.286 -4.036 2.008 3.253 -3.977 2.044 -0.0054 0.0198 -0.0017 0.0006
H25 7.724 2.601 2.237 7.730 2.734 2.182 -0.0307 -0.0098 -0.0086 -0.0005
H26 4.901 4.763 -0.759 4.795 4.765 -0.880 -0.0054 0.0116 -0.0110 0.0010

Sum of the work: 0.0945 hartree. Energy above the relaxed shape: 0.0921 hartree

C/N=C(/CCC(C)=O)S(C)(=O)=O:

atom x y z x0 y0 z0 Fx Fy Fz work
C1 4.897 0.099 -0.390 4.897 0.099 -0.390 -0.0065 0.0069 0.0074 0.0000
N2 2.389 1.206 -0.279 2.389 1.206 -0.279 0.0121 0.0257 0.0205 0.0000
C3 0.590 0.702 -1.756 0.590 0.702 -1.756 0.0273 -0.0039 0.0289 0.0000
C4 -1.971 1.913 -1.433 -1.971 1.913 -1.433 -0.0054 -0.0061 -0.0098 0.0000
C5 -2.357 2.831 1.248 -2.357 2.831 1.248 0.0044 -0.0012 0.0022 0.0000
C6 -2.309 0.670 3.126 -2.309 0.670 3.126 -0.0005 0.0014 0.0002 0.0000
C7 -2.126 1.382 5.869 -2.126 1.382 5.869 -0.0003 0.0001 0.0002 0.0000
O8 -2.404 -1.516 2.443 -2.404 -1.516 2.443 0.0010 -0.0011 0.0000 0.0000
S9 1.371 -1.684 -3.903 0.709 -1.558 -4.360 -0.4425 0.0346 0.0275 0.1424
C10 0.317 -4.446 -2.734 0.317 -4.446 -2.734 0.0270 -0.0343 0.0311 0.0000
O11 3.166 -1.512 -5.506 3.166 -1.512 -5.506 0.2825 0.0115 -0.1851 0.0000
O12 -1.494 -1.137 -5.880 -1.494 -1.137 -5.880 0.0888 -0.0154 0.0715 0.0000
H13 5.111 -1.479 -1.685 5.111 -1.479 -1.685 0.0033 -0.0038 0.0009 0.0000
H14 5.396 -0.468 1.523 5.396 -0.468 1.523 0.0001 -0.0016 -0.0011 0.0000
H15 6.209 1.579 -0.952 6.209 1.579 -0.952 0.0003 -0.0005 -0.0010 0.0000
H16 -3.422 0.550 -1.942 -3.422 0.550 -1.942 0.0025 0.0001 -0.0024 0.0000
H17 -2.139 3.463 -2.783 -2.139 3.463 -2.783 0.0012 -0.0021 -0.0003 0.0000
H18 -4.191 3.767 1.431 -4.191 3.767 1.431 0.0003 -0.0004 -0.0015 0.0000
H19 -0.926 4.207 1.794 -0.926 4.207 1.794 -0.0002 0.0004 0.0009 0.0000
H20 -0.257 2.182 6.214 -0.257 2.182 6.214 -0.0001 0.0000 0.0001 0.0000
H21 -3.508 2.836 6.336 -3.508 2.836 6.336 0.0002 -0.0002 -0.0001 0.0000
H22 -2.400 -0.272 7.050 -2.400 -0.272 7.050 0.0000 0.0001 0.0002 0.0000
H23 0.110 -5.890 -4.183 0.110 -5.890 -4.183 0.0025 0.0081 -0.0046 0.0000
H24 1.980 -4.796 -1.583 1.980 -4.796 -1.583 -0.0013 -0.0284 0.0168 0.0000
H25 -1.369 -4.314 -1.564 -1.369 -4.314 -1.564 0.0034 0.0100 -0.0022 0.0000

Sum of the work: 0.1424 hartree. Energy above the relaxed shape: 0.1918 hartree